## Computed conformers (gas phase, atoms numbered as in the SMILES, hydrogens last, ±0.004 eV)

### COc1ccc(/C(C)=C\CC(=O)O)cc1

{"conformer": "1", "shape": "C1-O2-C3-C4 179°; C5-C6-C7-C8 50°; C7-C9-C10-C11 -110°; C9-C10-C11-O12 102°; C10-C11-O13-H27 177°", "relative_energy_ev": 0.000}
{"conformer": "2", "shape": "C1-O2-C3-C4 0°; C5-C6-C7-C8 -122°; C7-C9-C10-C11 -105°; C9-C10-C11-O12 20°; C10-C11-O13-H27 -178°", "relative_energy_ev": 0.007}
{"conformer": "3", "shape": "C1-O2-C3-C4 0°; C5-C6-C7-C8 50°; C7-C9-C10-C11 -110°; C9-C10-C11-O12 100°; C10-C11-O13-H27 177°", "relative_energy_ev": 0.012}
{"conformer": "4", "shape": "C1-O2-C3-C4 180°; C5-C6-C7-C8 -122°; C7-C9-C10-C11 -105°; C9-C10-C11-O12 19°; C10-C11-O13-H27 -178°", "relative_energy_ev": 0.013}
{"conformer": "5", "shape": "C1-O2-C3-C4 2°; C5-C6-C7-C8 -123°; C7-C9-C10-C11 136°; C9-C10-C11-O12 3°; C10-C11-O13-H27 -180°", "relative_energy_ev": 0.028}

### C[P@](CC(=O)Oc1ccccc1)OCn1nnc(B(O)O)n1

{"conformer": "1", "shape": "C1-P2-C3-C4 97°; P2-C3-C4-O5 -78°; C3-C4-O6-C7 -176°; C4-O6-C7-C8 -76°; C1-P2-O13-C14 -149°", "relative_energy_ev": 0.000}
{"conformer": "2", "shape": "C1-P2-C3-C4 -76°; P2-C3-C4-O5 -104°; C3-C4-O6-C7 -170°; C4-O6-C7-C8 73°; C1-P2-O13-C14 -95°", "relative_energy_ev": 0.049}
{"conformer": "3", "shape": "C1-P2-C3-C4 -141°; P2-C3-C4-O5 -61°; C3-C4-O6-C7 -170°; C4-O6-C7-C8 -74°; C1-P2-O13-C14 -148°", "relative_energy_ev": 0.094}
{"conformer": "4", "shape": "C1-P2-C3-C4 64°; P2-C3-C4-O5 74°; C3-C4-O6-C7 177°; C4-O6-C7-C8 122°; C1-P2-O13-C14 -103°", "relative_energy_ev": 0.109}
{"conformer": "5", "shape": "C1-P2-C3-C4 67°; P2-C3-C4-O5 -82°; C3-C4-O6-C7 8°; C4-O6-C7-C8 -96°; C1-P2-O13-C14 -151°", "relative_energy_ev": 0.138}